Conformers of N#C[C@H]1C[C@H](COB(O)OCCO)C[C@H]1OC(=O)c1ccccn1 (calculated, isolated molecules, atoms numbered as in the SMILES, hydrogens last, ±0.4 kJ/mol)

conformer: shape | ΔE (kJ/mol)
1: C4-C5-C6-O7 -58°; C5-C6-O7-B8 173°; C6-O7-B8-O9 177°; O7-B8-O9-H31 -1°; O7-B8-O10-C11 175° | 0.00
2: C4-C5-C6-O7 -53°; C5-C6-O7-B8 -97°; C6-O7-B8-O9 -3°; O7-B8-O9-H31 1°; O7-B8-O10-C11 -154°; hydrogen bond O13-H···O18 2.08 Å | 10.18
3: C4-C5-C6-O7 179°; C5-C6-O7-B8 -86°; C6-O7-B8-O9 -3°; O7-B8-O9-H31 -179°; O7-B8-O10-C11 -1° | 12.98
4: C4-C5-C6-O7 57°; C5-C6-O7-B8 158°; C6-O7-B8-O9 179°; O7-B8-O9-H31 -180°; O7-B8-O10-C11 -179° | 16.64
5: C4-C5-C6-O7 -56°; C5-C6-O7-B8 -151°; C6-O7-B8-O9 -152°; O7-B8-O9-H31 8°; O7-B8-O10-C11 24° | 25.92